## Conformers (computed, isolated molecules, atoms numbered as in the SMILES, hydrogens last, machine-learned potential, ±0.4 kJ/mol)

### CCc1ccc(Cc2ccccc2)[nH]1

conformer: shape, energy above the lowest (kJ/mol)
1: C1-C2-C3-C4 115°; C5-C6-C7-C8 -124°; C6-C7-C8-C9 -132°, 0.00
2: C1-C2-C3-C4 -115°; C5-C6-C7-C8 139°; C6-C7-C8-C9 112°, 0.05
3: C1-C2-C3-C4 112°; C5-C6-C7-C8 128°; C6-C7-C8-C9 122°, 0.31
4: C1-C2-C3-C4 1°; C5-C6-C7-C8 142°; C6-C7-C8-C9 -67°, 0.34

### CCc1ccc(S(C)(=O)=O)[nH]1

1: C1-C2-C3-C4 -109°; C5-C6-S7-C8 -80°, 0.00
2: C1-C2-C3-C4 -8°; C5-C6-S7-C8 81°, 0.02
3: C1-C2-C3-C4 118°; C5-C6-S7-C8 -81°, 0.05

### CCc1ccc(SC)[nH]1

1: C1-C2-C3-C4 0°; C5-C6-S7-C8 -6°, 0.00
2: C1-C2-C3-C4 113°; C5-C6-S7-C8 21°, 0.23